# Enthalpies of isomers, calculated (isolated molecules, 298.15 K, from a machine-learned potential, ±1.2 kJ/mol)

## C11H21O3P

| isomer | relative enthalpy (kJ/mol) |
| --- | --- |
| CC[C@@H]1C[C@@H](P(C)C)OC[C@H]1C(=O)OC | 12.3 |
| CC[C@@H]1C[C@@H](P(C)C)OC[C@@H]1C(=O)OC | 11.5 |
| CC[C@@H]1C[C@H](P(C)C)OC[C@@H]1C(=O)OC | 3.8 |
| CC[C@@H]1C[C@H](P(C)C)OC[C@H]1C(=O)OC | 0.0 |

## C8H10ClN

| isomer | relative enthalpy (kJ/mol) |
| --- | --- |
| ClCc1ccc(C2CC2)[nH]1 | 93.7 |
| CCc1cccnc1CCl | 0.0 |

## C14H17FN4OS

| isomer | relative enthalpy (kJ/mol) |
| --- | --- |
| CCc1cc(NO)c(F)cc1/C=N\c1nscc1N(C)C | 19.7 |
| CCc1cc(NO)c(F)cc1/C=N/c1nscc1N(C)C | 0.0 |

## C14H16ClN

| isomer | relative enthalpy (kJ/mol) |
| --- | --- |
| C=C[C@@H](N/C=C\C(=C)C)c1ccc(Cl)cc1 | 7.9 |
| C=C[C@@H](N/C=C/C(=C)C)c1ccc(Cl)cc1 | 0.0 |